Calculated positions (Å), a relaxed molecule. Atoms in no particular order

atom,x (Å),y (Å),z (Å)
C1,-0.134,0.924,-0.979
H2,-1.297,-1.025,0.850
F3,-1.485,1.074,-0.651
H4,1.726,-0.432,-0.372
C5,-0.216,-1.081,0.846
H6,0.168,-2.044,1.155
H7,-0.082,0.684,-2.047
B8,0.575,-0.213,-0.167
H9,0.348,1.894,-0.853
Br10,0.397,0.219,2.219

Bonds of each atom but hydrogen, with their lengths:
C1: F3 1.398, H7 1.096, B8 1.567, H9 1.090
F3: C1 1.398
C5: H2 1.082, H6 1.082, B8 1.551, Br10 1.988
B8: C1 1.567, H4 1.189, C5 1.551
Br10: C5 1.988

SMILES: FCBCBr

Atoms in the order of the SMILES: F3, C1, B8, C5, Br10